# Dumbbell cut from cubic boron nitride, B11H24N11, heated, 1.5 ps at each temperature, calculated

temperature (K): 300, 700, 1100, 1600, 2200
bonds left from before heating: 100%, 100%, 100%, 100%, 89%
pieces: 1, 1, 1, 1, 2
outcome: holds its shape, holds its shape, holds its shape, holds its shape, loses a piece

Pieces at the end of 2200 K: B10H19N9 and BH5N2